# Isomers, calculated (gas phase, 298.15 K, machine-learned potential, ±0.2 kcal/mol)

## C14H14O

isomer	ΔH relative to the lowest isomer listed (kcal/mol)
C=C[C@H](O/C=C\C#CC)c1ccccc1	0.2
C=C[C@H](O/C=C/C#CC)c1ccccc1	0.0

## C9H15NO

isomer	ΔH relative to the lowest isomer listed (kcal/mol)
COC[C@@H]1C=C[C@H](CN)C=C1	0.0
COC[C@@H]1C=C[C@@H](CN)C=C1	1.6